Bonds broken and formed, calculated (isolated molecules, 298.15 K, bond dissociation enthalpies in kJ/mol, from a machine-learned potential, ±2 kJ/mol)

CC(C)(C)c1cc2ccc(C(F)(F)F)cc2o1 + chlorine, ClCl → CC(C)(CCl)c1cc2ccc(C(F)(F)F)cc2o1 + hydrogen chloride, Cl; broken C-H in CC(C)(C)c1cc2ccc(C(F)(F)F)cc2o1 431, Cl-Cl in chlorine, ClCl 242; formed C-Cl in CC(C)(CCl)c1cc2ccc(C(F)(F)F)cc2o1 359, H-Cl in hydrogen chloride, Cl 431; ΔH 673 - 790 = -117 kJ/mol

NCCC(Cl)Cl + hydrogen chloride, Cl → NC(Cl)CC(Cl)Cl + hydrogen, [H][H]; broken C-H in NCCC(Cl)Cl 385, Cl-H in hydrogen chloride, Cl 431; formed C-Cl in NC(Cl)CC(Cl)Cl 341, H-H in hydrogen, [H][H] 435; ΔH 816 - 776 = 40 kJ/mol